Enthalpies of homolysis (calculated, isolated molecules, 298.15 K, from a machine-learned potential, ±2 kJ/mol)

**C=CNC(=O)C(SC)c1nnc(NC(=O)c2cnsn2)[nH]1**

bond,radicals formed,enthalpy of homolysis (kJ/mol)
C-S,C=CNC(=O)[CH]c1nnc(NC(=O)c2cnsn2)[nH]1 + C[S],226.4
C-C,C=CN[C]=O + CS[CH]c1nnc(NC(=O)c2cnsn2)[nH]1,306.8
C-S,C=CNC(=O)C([S])c1nnc(NC(=O)c2cnsn2)[nH]1 + methyl radical ([CH3]),318.2
C-H,C=CNC(=O)[C](SC)c1nnc(NC(=O)c2cnsn2)[nH]1 + hydrogen atom ([H]),322.5
C-N,C=C[NH] + CSC([C]=O)c1nnc(NC(=O)c2cnsn2)[nH]1,362.4
C-N,C=CNC(=O)C(SC)c1nnc([NH])[nH]1 + O=[C]c1cnsn1,370.6
C-H,[CH2]SC(C(=O)NC=C)c1nnc(NC(=O)c2cnsn2)[nH]1 + hydrogen atom ([H]),398.1
N-H,C=C[N]C(=O)C(SC)c1nnc(NC(=O)c2cnsn2)[nH]1 + hydrogen atom ([H]),404.5
N-H,C=CNC(=O)C(SC)C1=NN=C(NC(=O)c2cnsn2)[N]1 + hydrogen atom ([H]),414.2
N-H,C=CNC(=O)C(SC)c1nnc([N]C(=O)c2cnsn2)[nH]1 + hydrogen atom ([H]),415.8
C-C,C=CNC(=O)[CH]SC + O=C(Nc1nn[c][nH]1)c1cnsn1,417.5
C-C,C=CNC(=O)C(SC)c1nnc(N[C]=O)[nH]1 + [c]1cnsn1,445.0
C-H,C=[C]NC(=O)C(SC)c1nnc(NC(=O)c2cnsn2)[nH]1 + hydrogen atom ([H]),464.9
C-N,vinyl radical ([CH]=C) + CSC(C([NH])=O)c1nnc(NC(=O)c2cnsn2)[nH]1,469.6
C-H,[CH]=CNC(=O)C(SC)c1nnc(NC(=O)c2cnsn2)[nH]1 + hydrogen atom ([H]),474.1
C-H,C=CNC(=O)C(SC)c1nnc(NC(=O)c2[c]nsn2)[nH]1 + hydrogen atom ([H]),482.4
C-N,C=CNC(=O)C(SC)c1nn[c][nH]1 + [NH]C(=O)c1cnsn1,520.9

**C=CNC(=O)c1ccco1**

bond,radicals formed,enthalpy of homolysis (kJ/mol)
C-N,C=C[NH] + O=[C]c1ccco1,357.9
N-H,C=C[N]C(=O)c1ccco1 + hydrogen atom ([H]),404.8
C-C,C=CN[C]=O + [c]1ccco1,466.8
C-N,vinyl radical ([CH]=C) + [NH]C(=O)c1ccco1,467.7
C-H,C=[C]NC(=O)c1ccco1 + hydrogen atom ([H]),469.4
C-H,[CH]=CNC(=O)c1ccco1 + hydrogen atom ([H]),472.2
C-H,C=CNC(=O)c1cc[c]o1 + hydrogen atom ([H]),501.6
C-H,C=CNC(=O)c1c[c]co1 + hydrogen atom ([H]),503.2
C-H,C=CNC(=O)c1[c]cco1 + hydrogen atom ([H]),508.1

**C=CNCc1nncs1**

bond,radicals formed,enthalpy of homolysis (kJ/mol)
C-N,C=C[NH] + [CH2]c1nncs1,255.9
C-H,C=CN[CH]c1nncs1 + hydrogen atom ([H]),324.3
N-H,C=C[N]Cc1nncs1 + hydrogen atom ([H]),361.3
C-C,[CH2]NC=C + [c]1nncs1,409.3
C-N,vinyl radical ([CH]=C) + [NH]Cc1nncs1,418.9
C-H,C=[C]NCc1nncs1 + hydrogen atom ([H]),456.9
C-H,[CH]=CNCc1nncs1 + hydrogen atom ([H]),472.1
C-H,C=CNCc1nn[c]s1 + hydrogen atom ([H]),474.6

**C=CNNc1cc[nH]c1**

bond,radicals formed,enthalpy of homolysis (kJ/mol)
N-N,C=C[NH] + [NH]c1cc[nH]c1,149.3
N-H,C=CN[N]c1cc[nH]c1 + hydrogen atom ([H]),300.6
N-H,C=C[N]Nc1cc[nH]c1 + hydrogen atom ([H]),307.1
C-N,vinyl radical ([CH]=C) + [NH]Nc1cc[nH]c1,334.3
C-N,C=CN[NH] + [c]1cc[nH]c1,348.7
N-H,C=CNNC1=C[N]C=C1 + hydrogen atom ([H]),359.3
C-H,C=[C]NNc1cc[nH]c1 + hydrogen atom ([H]),455.6
C-H,[CH]=CNNc1cc[nH]c1 + hydrogen atom ([H]),474.5
C-H,C=CNNc1[c][nH]cc1 + hydrogen atom ([H]),476.3
C-H,C=CNNc1c[c][nH]c1 + hydrogen atom ([H]),500.2
C-H,C=CNNc1[c]c[nH]c1 + hydrogen atom ([H]),501.9

**C=CNS(=O)(=O)c1nnon1**

bond,radicals formed,enthalpy of homolysis (kJ/mol)
N-S,C=C[NH] + O=[S](=O)c1nnon1,272.3
C-S,C=CN[S](=O)=O + [c]1nnon1,351.5
N-H,C=C[N]S(=O)(=O)c1nnon1 + hydrogen atom ([H]),378.8
C-N,vinyl radical ([CH]=C) + [NH]S(=O)(=O)c1nnon1,446.5
C-H,C=[C]NS(=O)(=O)c1nnon1 + hydrogen atom ([H]),462.4
C-H,[CH]=CNS(=O)(=O)c1nnon1 + hydrogen atom ([H]),475.2

**C=COB(O)c1ncc(NN)cc1C#Cc1[nH]nnc1CCO**

bond,radicals formed,enthalpy of homolysis (kJ/mol)
N-N,C=COB(O)c1ncc([NH])cc1C#Cc1[nH]nnc1CCO + amino radical ([NH2]),232.0
N-H,C=COB(O)c1ncc([N]N)cc1C#Cc1[nH]nnc1CCO + hydrogen atom ([H]),318.1
C-C,[CH2]c1nn[nH]c1C#Cc1cc(NN)cnc1B(O)OC=C + [CH2]O,325.2
N-H,C=COB(O)c1ncc(N[NH])cc1C#Cc1[nH]nnc1CCO + hydrogen atom ([H]),337.4
C-N,C=COB(O)c1nc[c]cc1C#Cc1[nH]nnc1CCO + [NH]N,355.5
C-H,C=COB(O)c1ncc(NN)cc1C#Cc1[nH]nnc1[CH]CO + hydrogen atom ([H]),375.9
C-H,C=COB(O)c1ncc(NN)cc1C#Cc1[nH]nnc1C[CH]O + hydrogen atom ([H]),395.4
C-O,[CH2]Cc1nn[nH]c1C#Cc1cc(NN)cnc1B(O)OC=C + hydroxyl radical ([OH]),403.7
N-H,C=COB(O)c1ncc(NN)cc1C#CC1=C(CCO)N=N[N]1 + hydrogen atom ([H]),408.9
C-O,vinyl radical ([CH]=C) + NNc1cnc(B([O])O)c(C#Cc2[nH]nnc2CCO)c1,443.3
O-H,C=COB(O)c1ncc(NN)cc1C#Cc1[nH]nnc1CC[O] + hydrogen atom ([H]),445.1
C-H,C=COB(O)c1n[c]c(NN)cc1C#Cc1[nH]nnc1CCO + hydrogen atom ([H]),449.8
C-H,C=[C]OB(O)c1ncc(NN)cc1C#Cc1[nH]nnc1CCO + hydrogen atom ([H]),461.2
C-H,C=COB(O)c1ncc(NN)[c]c1C#Cc1[nH]nnc1CCO + hydrogen atom ([H]),475.0
C-H,[CH]=COB(O)c1ncc(NN)cc1C#Cc1[nH]nnc1CCO + hydrogen atom ([H]),482.1
C-C,C=COB(O)c1ncc(NN)cc1C#Cc1[c]nn[nH]1 + [CH2]CO,482.8
B-O,C=C[O] + NNc1cnc([B]O)c(C#Cc2[nH]nnc2CCO)c1,492.6
C-B,C=CO[B]O + NNc1cn[c]c(C#Cc2[nH]nnc2CCO)c1,499.4
O-H,C=COB([O])c1ncc(NN)cc1C#Cc1[nH]nnc1CCO + hydrogen atom ([H]),508.5
C-C,C=COB(O)c1[c]cc(NN)cn1 + [C]#Cc1[nH]nnc1CCO,569.5
C-C,[C]#Cc1cc(NN)cnc1B(O)OC=C + OCCc1[c][nH]nn1,624.4
B-O,C=CO[B]c1ncc(NN)cc1C#Cc1[nH]nnc1CCO + hydroxyl radical ([OH]),645.0